## Calculated electron affinities of radicals (gas phase, 298.15 K, machine-learned potential, ±0.02 eV)

radical,anion,electron affinity (eV)
C[Si](C)(C)C([O])CN,C[Si](C)(C)C([O-])CN,1.787
C[Si](C)(C)C(O)C[NH],C[Si](C)(C)C(O)C[NH-],1.409